Computed reaction energies (gas phase, 298.15 K, ±0.6 kcal/mol)

| reaction | type | ΔH (kcal/mol) |
| --- | --- | --- |
| CC(C)CC=CN(C)C + Br = CC(C)CC(Br)CN(C)C | addition of hydrogen bromide to the C=C bond | -13.3 |
| CC(C)CC=CN=[N+]=[N-] + ClCl = CC(C)C(Cl)C=CN=[N+]=[N-] + Cl | chlorination of a saturated carbon | -30.0 |
| CC(C)CC=C[N+](=O)[O-] + Br = CC(C)CCC(Br)[N+](=O)[O-] | addition of hydrogen bromide to the C=C bond | -12.1 |
| CC(C)CC=Cc1ccccc1 + C=CC=C = CC(C)CC1CC=CCC1c1ccccc1 | Diels-Alder reaction with 1,3-butadiene | -36.6 |
| CC=CC#N + Cl = CC(Cl)CC#N | addition of hydrogen chloride to the C=C bond | -13.1 |
| CC=CC(=O)O + O = CC(O)CC(=O)O | addition of water to the C=C bond | -11.1 |
| CC=CC(C)(C)C + Br = CC(Br)CC(C)(C)C | addition of hydrogen bromide to the C=C bond | -15.3 |
| CC=CC1CC1 + Cl = CCC(Cl)C1CC1 | addition of hydrogen chloride to the C=C bond | -16.1 |
| CC=CCC(C)C + C=CC=C = CC(C)CC1CC=CCC1C | Diels-Alder reaction with 1,3-butadiene | -37.7 |
| CC=CCC(F)(F)F + ClCl = CC=CC(Cl)C(F)(F)F + Cl | chlorination of a saturated carbon | -24.9 |
| CC=CCC(N)=O + O = CC(O)CCC(N)=O | addition of water to the C=C bond | -12.1 |
| CC=CCC1CC1 + Cl = CC(Cl)CCC1CC1 | addition of hydrogen chloride to the C=C bond | -16.3 |